## Computed enthalpies of isomers (gas phase, 298.15 K)

### C8H7NO3 (±0.5 kcal/mol)

isomer,enthalpy above the lowest of these (kcal/mol)
CC(=O)c1ccncc1C(=O)O,8.0
CC(=O)c1ccc([N+](=O)[O-])cc1,74.3
C#CCc1cc(OC(C)=O)on1,85.1
CC(=O)c1cccc(C(=O)O)n1,0.0

### C10H13F3N2O (±0.7 kcal/mol)

isomer,enthalpy above the lowest of these (kcal/mol)
NC[C@H](COC(F)(F)F)c1ccc(N)cc1,4.1
CC(=O)NC[C@H](C)c1ccn(C(F)(F)F)c1,0.0

### C6H14ClNSi (±0.19 kcal/mol)

isomer,enthalpy above the lowest of these (kcal/mol)
C[Si](C)(C)[C@H]1C[N@@]1CCl,5.2
C[Si](C)(C)[C@H]1C[N@]1CCl,0.0

### C13H16O3 (±0.7 kcal/mol)

isomer,enthalpy above the lowest of these (kcal/mol)
COC(=O)CC(=O)c1cccc(C(C)C)c1,0.0
C=C[C@H](OC)OC/C=C/Oc1ccccc1,64.6

### C6H15NO2 (±0.4 kcal/mol)

isomer,enthalpy above the lowest of these (kcal/mol)
CO[C@H](CO)CCCN,17.8
CO[C@](N)(O)CC(C)C,0.0
CCOCOCN(C)C,26.6
CC[C@](N)(O)CCOC,6.1
C[C@H](O)[C@H](O)CN(C)C,10.7
C[N+](C)([O-])CCCCO,56.3
CCCC(N)(OC)OC,11.8
COC(C)(CCN)OC,18.5

### C7H7NO3 (±0.5 kcal/mol)

isomer,enthalpy above the lowest of these (kcal/mol)
C#CC/C=C/C(=O)C[N+](=O)[O-],102.6
N#CCC(=O)/C=C(\O)[C@H]1CO1,22.5
C#CCC(=O)/N=C/CC(=O)O,21.9
O=C(CO)/N=C/c1ccco1,10.0
CC(=O)CC(=O)/C=C(\O)C#N,0.0
C#C/C=N/C(=O)COC(C)=O,31.2

### C12H11F3N2 (±0.3 kcal/mol)

isomer,enthalpy above the lowest of these (kcal/mol)
C/N=C(\CCC#N)c1ccc(C(F)(F)F)cc1,1.0
C/N=C(/CCC#N)c1ccc(C(F)(F)F)cc1,0.0

### C7H9BO2 (±0.5 kcal/mol)

isomer,enthalpy above the lowest of these (kcal/mol)
OB(O)C1C=CC=CC=C1,0.0
C=C(C#CC)/C=C/B(O)O,26.2
CC#CC1=C[C@H](B(O)O)C1,38.1
C#CC1=CCC[C@H]1B(O)O,17.8
C#C[C@H]1C[C@@H]1/C=C/B(O)O,40.4
C#C/C=C\[C@H]1C[C@@H]1B(O)O,38.0
CC(=O)BCc1ccco1,76.3
OB(O)[C@@H]1[C@H]2C=CC=C[C@H]21,1.9